**Enthalpies of isomers (calculated, isolated molecules, 298.15 K)**

C4H6N2O5 (±0.9 kJ/mol):

{"isomer": "CC(=O)OC/C(=N/O)[N+](=O)[O-]", "enthalpy_above_the_lowest_of_these_kj_per_mol": 2}
{"isomer": "CC(=O)OC/C(=N\\O)[N+](=O)[O-]", "enthalpy_above_the_lowest_of_these_kj_per_mol": 0}

C8H10O4 (±0.9 kJ/mol):

{"isomer": "C=C[C@@H](O/C=C\\C=O)OC(C)=O", "enthalpy_above_the_lowest_of_these_kj_per_mol": 7}
{"isomer": "C=C[C@@H](O/C=C/C=O)OC(C)=O", "enthalpy_above_the_lowest_of_these_kj_per_mol": 0}

C7H13NO2S (±2 kJ/mol):

{"isomer": "C=C(CN)CO/C=C/[S@@](C)=O", "enthalpy_above_the_lowest_of_these_kj_per_mol": 38}
{"isomer": "CS[C@@H]1CCCC[C@H]1[N+](=O)[O-]", "enthalpy_above_the_lowest_of_these_kj_per_mol": 21}
{"isomer": "CN(C)COC(=S)C[C@@H]1CO1", "enthalpy_above_the_lowest_of_these_kj_per_mol": 0}